Calculated enthalpies of homolysis (isolated molecules, 298.15 K, some bonds left out, ±0.5 kcal/mol)

**C=C(OC(C)=O)C1CC1**

| bond | radicals formed | enthalpy of homolysis (kcal/mol) |
| --- | --- | --- |
| C-O | C=C([O])C1CC1 + acetyl radical, C[C]=O | 70.0 |
| C-C | C=C(O[C]=O)C1CC1 + methyl radical, [CH3] | 92.8 |
| C-O | C=[C]C1CC1 + CC([O])=O | 96.3 |
| C-H | C=C(OC(C)=O)[C]1CC1 + hydrogen atom, [H] | 96.5 |
| C-H | [CH2]C(=O)OC(=C)C1CC1 + hydrogen atom, [H] | 98.6 |
| C-H | C=C(OC(C)=O)C1[CH]C1 + hydrogen atom, [H] | 108.9 |
| C-C | C=[C]OC(C)=O + [CH]1CC1 | 111.9 |
| C-H | [CH]=C(OC(C)=O)C1CC1 + hydrogen atom, [H] | 114.5 |

**CC#CC1C(=O)NC(=O)C1c1ccco1**

| bond | radicals formed | enthalpy of homolysis (kcal/mol) |
| --- | --- | --- |
| C-H | CC#CC1[C](c2ccco2)C(=O)NC1=O + hydrogen atom, [H] | 78.4 |
| C-H | CC#C[C]1C(=O)NC(=O)C1c1ccco1 + hydrogen atom, [H] | 82.5 |
| C-H | [CH2]C#CC1C(=O)NC(=O)C1c1ccco1 + hydrogen atom, [H] | 91.5 |
| C-C | CC#CC1[CH]C(=O)NC1=O + [c]1ccco1 | 106.6 |
| C-C | [C]#CC + O=C1[CH]C(c2ccco2)C(=O)N1 | 117.5 |
| C-H | CC#CC1C(=O)NC(=O)C1c1cc[c]o1 + hydrogen atom, [H] | 120.1 |
| C-H | CC#CC1C(=O)NC(=O)C1c1c[c]co1 + hydrogen atom, [H] | 120.2 |
| C-H | CC#CC1C(=O)NC(=O)C1c1[c]cco1 + hydrogen atom, [H] | 120.4 |
| C-C | methyl radical, [CH3] + [C]#CC1C(=O)NC(=O)C1c1ccco1 | 126.9 |

**CSc1nc(Cl)co1**

| bond | radicals formed | enthalpy of homolysis (kcal/mol) |
| --- | --- | --- |
| C-S | methyl radical, [CH3] + [S]c1nc(Cl)co1 | 68.7 |
| C-S | C[S] + Clc1co[c]n1 | 94.9 |
| C-H | [CH2]Sc1nc(Cl)co1 + hydrogen atom, [H] | 96.3 |
| C-Cl | CSc1n[c]co1 + chlorine atom, [Cl] | 100.2 |
| C-H | CSc1nc(Cl)[c]o1 + hydrogen atom, [H] | 123.4 |